## Interaction energies, calculated (gas phase, molecules kept rigid in the shapes that they have in contact, zero with the same shapes far apart, machine-learned potential, ±0.1 kcal/mol)

### C#C and ClCl, C···Cl

| distance (Å) | energy (kcal/mol) |
| --- | --- |
| 2.76 | -0.8 |
| 2.96 | -2.0 |
| 3.16 | -2.2 |
| 3.36 | -2.1 |
| 3.56 | -1.8 |
| 3.86 | -1.3 |
| 4.16 | -0.9 |
| 4.66 | -0.5 |
| 5.16 | -0.3 |
| 6.16 | -0.1 |
| 7.16 | 0.0 |
| 9.16 | 0.0 |

### CCC1CCC1 and CBr, C···Br

| distance (Å) | energy (kcal/mol) |
| --- | --- |
| 3.55 | -1.2 |
| 3.75 | -2.3 |
| 3.95 | -2.6 |
| 4.15 | -2.4 |
| 4.35 | -2.1 |
| 4.65 | -1.6 |
| 4.95 | -1.2 |
| 5.45 | -0.7 |
| 5.95 | -0.4 |
| 6.95 | -0.2 |
| 7.95 | -0.1 |
| 9.95 | 0.0 |

### CO[SiH2]Cl and CS, Si···S

| distance (Å) | energy (kcal/mol) |
| --- | --- |
| 3.19 | -1.8 |
| 3.39 | -3.4 |
| 3.59 | -3.7 |
| 3.79 | -3.5 |
| 3.99 | -3.1 |
| 4.29 | -2.4 |
| 4.59 | -1.7 |
| 5.09 | -1.0 |
| 5.59 | -0.6 |
| 6.59 | -0.2 |
| 7.59 | -0.1 |
| 9.59 | 0.0 |

### O=C1CCC1 and CC=O, C···C

| distance (Å) | energy (kcal/mol) |
| --- | --- |
| 2.76 | -2.9 |
| 2.96 | -5.3 |
| 3.16 | -5.9 |
| 3.36 | -5.6 |
| 3.56 | -4.9 |
| 3.86 | -3.9 |
| 4.16 | -3.0 |
| 4.66 | -2.0 |
| 5.16 | -1.3 |
| 6.16 | -0.7 |
| 7.16 | -0.4 |
| 9.16 | -0.2 |